## Isomers, calculated (gas phase, 298.15 K)

### C6H13NOS (±1.7 kJ/mol)

isomer	ΔH relative to the lowest isomer listed (kJ/mol)
CSCCCCC(N)=O	0.0
CSCCCNC(C)=O	11.7
CSC[C@@H](C=O)N(C)C	152.6
CC/C(C[S@@](C)=O)=N\C	172.7
CCC/C(=N\C)[S@@](C)=O	182.4

### C6H5F2NO2 (±0.9 kJ/mol)

isomer	ΔH relative to the lowest isomer listed (kJ/mol)
O/N=C/c1occc1C(F)F	0.0
O/N=C\c1occc1C(F)F	8.1

### C13H17NO2 (±1.1 kJ/mol)

isomer	ΔH relative to the lowest isomer listed (kJ/mol)
CC(C)(C)[C@@H]1C[C@H]1c1ccc([N+](=O)[O-])cc1	0.0
CC(C)(C)[C@@H]1C[C@@H]1c1ccc([N+](=O)[O-])cc1	14.2

### C9H7F3O2 (±1 kJ/mol)

isomer	ΔH relative to the lowest isomer listed (kJ/mol)
O=C[C@@H](/C=C/c1ccco1)C(F)(F)F	0.0
O=C[C@@H](/C=C\c1ccco1)C(F)(F)F	3.1

### C13H12OS2 (±1.1 kJ/mol)

isomer	ΔH relative to the lowest isomer listed (kJ/mol)
C=C[C@@H](O/C=C\c1cccs1)c1cccs1	0.0
C=C[C@@H](O/C=C/c1cccs1)c1cccs1	4.0

### C5H10FP (±0.7 kJ/mol)

isomer	ΔH relative to the lowest isomer listed (kJ/mol)
CP(C)/C=C/CF	0.0
CP(C)/C=C\CF	5.4